# Bond lengths and angles of CC#C[C@@H]1N[C@@H]1c1ccc(N)cc1 (calculated, gas phase, atoms numbered as in the SMILES, hydrogens last)

{"bond": "C1-C2", "length_angstrom": 1.459}
{"bond": "C2#C3", "length_angstrom": 1.207}
{"bond": "C3-C4", "length_angstrom": 1.439}
{"bond": "C4-N5", "length_angstrom": 1.482}
{"bond": "N5-C6", "length_angstrom": 1.467}
{"bond": "C6-C7", "length_angstrom": 1.487}
{"bond": "C7:C8", "length_angstrom": 1.392}
{"bond": "C8:C9", "length_angstrom": 1.389}
{"bond": "C9:C10", "length_angstrom": 1.394}
{"bond": "C10-N11", "length_angstrom": 1.398}
{"bond": "C10:C12", "length_angstrom": 1.397}
{"bond": "C12:C13", "length_angstrom": 1.386}
{"bond": "C6-C4", "length_angstrom": 1.492}
{"bond": "C13:C7", "length_angstrom": 1.395}

{"angle": "C1-C2-C3", "value_degrees": 179.3}
{"angle": "C2-C3-C4", "value_degrees": 179.1}
{"angle": "C3-C4-N5", "value_degrees": 119.4}
{"angle": "C3-C4-C6", "value_degrees": 119.6}
{"angle": "N5-C4-C6", "value_degrees": 59.1}
{"angle": "C4-N5-C6", "value_degrees": 60.8}
{"angle": "N5-C6-C7", "value_degrees": 120.6}
{"angle": "N5-C6-C4", "value_degrees": 60.1}
{"angle": "C7-C6-C4", "value_degrees": 120.7}
{"angle": "C6-C7-C8", "value_degrees": 121.2}
{"angle": "C6-C7-C13", "value_degrees": 120.6}
{"angle": "C8-C7-C13", "value_degrees": 118.2}
{"angle": "C7-C8-C9", "value_degrees": 121.1}
{"angle": "C8-C9-C10", "value_degrees": 120.4}